Conformers (computed, gas phase, atoms numbered as in the SMILES, hydrogens last, machine-learned potential, ±0.4 kJ/mol)

C(#CN1CNC[C@H]2CCCC[C@H]21)[C@H]1CC[C@H]2OCC[C@@H]2C1:

conformer: shape, ΔE (kJ/mol)
- 1: differs in other angles, 0.0
- 2: differs in other angles, 7.7
- 3: differs in other angles, 17.2
- 4: differs in other angles, 20.6
- 5: differs in other angles, 21.6

C(#CN1CNC[C@H]2CCCC[C@H]21)[C@H]1CC[C@@H]2OCC[C@H]2C1:

- 1: C6 on C7 equatorial; N3 on C12 axial; C1 on C13 equatorial; O17 on C16 equatorial; C19 on C20 equatorial, 0.0
- 2: C6 on C7 axial; N3 on C12 equatorial; C1 on C13 equatorial; O17 on C16 equatorial; C19 on C20 equatorial, 7.5
- 3: C6 on C7 axial; N3 on C12 equatorial; C1 on C13 equatorial; O17 on C16 equatorial; C19 on C20 equatorial, 29.3
- 4: differs in other angles, 32.6

C(#CN1CNC[C@H]2CCCC[C@H]21)[C@@H]1CC[C@H]2OCC[C@H]2C1:

- 1: differs in other angles, 0.0
- 2: differs in other angles, 6.7
- 3: differs in other angles, 12.5
- 4: differs in other angles, 16.7
- 5: differs in other angles, 22.5

C(#CN1COC[C@H]2CCCCC[C@@H]21)c1ccsc1:

- 1: differs in other angles, 0.0
- 2: differs in other angles, 6.4
- 3: differs in other angles, 16.6
- 4: differs in other angles, 20.0
- 5: differs in other angles, 29.0

C(#Cc1cc[nH]c1)c1ccccc1:

- 1: differs in other angles, 0.0
- 2: differs in other angles, 2.4

C(#Cc1ccc(SCc2cn[nH]n2)nc1)c1ccccc1:

- 1: C5-C6-S7-C8 -178°; C6-S7-C8-C9 83°; S7-C8-C9-C10 -83°, 0.0
- 2: C5-C6-S7-C8 -174°; C6-S7-C8-C9 80°; S7-C8-C9-C10 -85°, 0.1
- 3: C5-C6-S7-C8 -178°; C6-S7-C8-C9 84°; S7-C8-C9-C10 -82°, 0.2
- 4: C5-C6-S7-C8 177°; C6-S7-C8-C9 -83°; S7-C8-C9-C10 80°, 0.3